## Bonds broken and formed (computed, gas phase, 298.15 K, bond dissociation enthalpies in kJ/mol, ±3 kJ/mol)

NCc1cccc(NC(=O)CC(=O)O)c1 + ClCl (chlorine) → NCl + O=C(O)CC(=O)Nc1cccc(CCl)c1; broken N-C in NCc1cccc(NC(=O)CC(=O)O)c1 307.2, Cl-Cl in ClCl (chlorine) 242.0; formed N-Cl in NCl 256.4, C-Cl in O=C(O)CC(=O)Nc1cccc(CCl)c1 299.8; ΔH 549.2 - 556.2 = -7.0 kJ/mol